**Computed heats of reaction (gas phase, 298.15 K, ±3 kJ/mol)**

{"reaction": "COC(N)NC(=O)c1ccccc1[N+](=O)[O-] + O (water) = COC(N)NC(=O)c1ccccc1 + O[N+](=O)[O-] (nitric acid)", "type": "reverse of the nitration of the aromatic ring with nitric acid", "reaction_enthalpy_kj_per_mol": 103.5, "delta_g_kj_per_mol": 96.5}
{"reaction": "COC(N)NC(=O)c1cccc(Cl)c1 + Cl (hydrogen chloride) = COC(N)NC(=O)c1ccccc1 + ClCl (chlorine)", "type": "reverse of the chlorination of the aromatic ring", "reaction_enthalpy_kj_per_mol": 121.2, "delta_g_kj_per_mol": 118.8}
{"reaction": "C=C(Cl)C(Cl)CC(N)=O = C=C(Cl)C=CC(N)=O + Cl (hydrogen chloride)", "type": "reverse of the addition of hydrogen chloride to the C=C bond", "reaction_enthalpy_kj_per_mol": 39.6, "delta_g_kj_per_mol": -7.5}
{"reaction": "C=C(C)Cl + C=CC(N)=O = C=C(Cl)C=CC(N)=O + C (methane)", "type": "reverse of the exchange of groups with methane", "reaction_enthalpy_kj_per_mol": -32.0, "delta_g_kj_per_mol": -22.0}